## Isomers (calculated, isolated molecules, 298.15 K)

### C12H15BrO2 (±0.03 eV)

isomer: enthalpy above the lowest of these (eV)
CC(C)(C)COC(=O)c1cccc(Br)c1: 0.026
CC(=O)O[C@@H](Br)CCc1ccc(C)cc1: 0.000
COc1ccc([C@@H](Br)CCC(C)=O)cc1: 0.829
COC(=O)[C@@H](Br)CCCc1ccccc1: 0.354

### C12H11NO (±0.01 eV)

c1coc([C@@H]2C[C@@H]2c2ccncc2)c1: 0.013
c1coc([C@@H]2C[C@H]2c2ccncc2)c1: 0.000

### C7H7F (±0.016 eV)

C#CCC(F)CC#C: 0.886
CC#C/C=C\C=C/F: 0.000

### C8H15NO (±0.02 eV)

C=C(C)/C=C/N(C)CCO: 1.301
C=CN1CCC(CO)CC1: 0.734
C1C[C@@H]2CCONC[C@H]2C1: 1.635
NC[C@H]1CC[C@H](C=O)CC1: 0.000
C=C[C@@H](CN)C[C@H](O)C=C: 1.265
NCC[C@@H](CC=O)C1CC1: 1.166

### C4H7NOS (±0.014 eV)

N#CC[C@@H](S)CO: 0.784
N#CC[C@@H](O)CS: 0.671
O=C1C[C@@H](S)CN1: 0.000
CS[C@@](C)(O)C#N: 0.889
N#C[C@@H](CO)CS: 0.870
NCC(=C=O)CS: 1.511
COCSCC#N: 1.428
C=CC/C(S)=N/O: 2.487

### C11H17NO5S (±0.03 eV)

COc1ccc(S(N)(=O)=O)cc1C[C@@H](O)CCO: 0.000
COCOc1ccc(C)c(N(C)O)c1S(C)(=O)=O: 2.517

### C11H10BNO3 (±0.03 eV)

O/N=C(/B(O)O)c1ccc2ccccc2c1: 1.058
OB(O)c1ccccc1Oc1ccccn1: 0.000
N#Cc1ccc([C@@H](C=O)/C=C\B(O)O)cc1: 0.971
N#Cc1ccc(CC(=O)/C=C\B(O)O)cc1: 0.556

### C12H19N3 (±0.011 eV)

CC[C@@H]1CC[C@H](CNc2ccncn2)C1: 0.000
CC[C@@H]1CC[C@@H](CNc2ccncn2)C1: 0.006